Reaction thermochemistry (computed, isolated molecules, 298.15 K, ±0.4 to 0.8 kcal/mol):

| reaction | reaction enthalpy (kcal/mol) | Gibbs energy of reaction (kcal/mol) |
| --- | --- | --- |
| C[SiH2]C=O + [H][H] → C[SiH2]CO | -22.0 | -13.1 |
| C[SiH2]C=O + CN → CN=C[SiH2]C + O | -10.0 | -8.6 |
| C[SiH2]C=O + O → C[SiH2]C(O)O | -7.9 | 3.6 |
| C[SiH2]C=O + NO → C[SiH2]C=NO + O | -20.9 | -19.2 |
| C[SiH2]C=O + ClCl → O=C[SiH2]CCl + Cl | -23.1 | -22.7 |
| C[SiH2]C=O + C#N → C[SiH2]C(O)C#N | -19.5 | -8.4 |
| C[SiH2]C=O + OO → C[SiH2]C(=O)O + O | -91.5 | -90.0 |
| C[SiH2]C=O + CO → COC(O)[SiH2]C | -13.0 | -0.3 |
| CSCC(=O)N(C)CC1CC1 + O → CNCC1CC1 + CSCC(=O)O | 7.6 | 5.7 |
| CSCC(=O)N(C)CC1CC1 + ClCl → CSCC(=O)N(CCl)CC1CC1 + Cl | -30.9 | -30.2 |
| CSCC(=O)N(C)CC1CC1 + [H][H] → CSCC(=O)N(C)CC(C)C | -38.3 | -30.1 |
| CSCC(=O)N(C)CC1CC1 + OO → CN(CC1CC1)C(=O)CS(C)=O + O | -52.4 | -50.8 |
| CSCC(=O)N(C)CC1CC1 + [H][H] → CCCCN(C)C(=O)CSC | -35.7 | -28.4 |
| CSCC(=O)N(C)CC1CC1 + ClCl → CSCC(=O)N(C)C(Cl)C1CC1 + Cl | -31.6 | -30.8 |
| CSCC(=O)N(C)CC1CC1 + C → CC(=O)N(C)CC1CC1 + CSC | 3.5 | 1.2 |
| CSCC(=O)N(C)CC1CC1 + C → CC1CC1 + CSCC(=O)N(C)C | 5.3 | 2.3 |
| CCc1cc2cccc(Br)c2[nH]1 + O[N+](=O)[O-] → CCc1cc2cc([N+](=O)[O-])cc(Br)c2[nH]1 + O | -31.4 | -29.9 |
| CCc1cc2cccc(Br)c2[nH]1 + ClCl → CC(Cl)c1cc2cccc(Br)c2[nH]1 + Cl | -29.9 | -29.0 |
| CCc1cc2cccc(Br)c2[nH]1 + ClCl → ClCCc1cc2cccc(Br)c2[nH]1 + Cl | -28.9 | -27.9 |
| CCc1cc2cccc(Br)c2[nH]1 + ClCl → CCc1cc2c(Cl)ccc(Br)c2[nH]1 + Cl | -29.9 | -29.4 |
| CCc1cc2cccc(Br)c2[nH]1 + Cl → CCc1cc2cccc(Cl)c2[nH]1 + Br | 1.5 | 1.5 |
| CCc1cc2cccc(Br)c2[nH]1 + O[N+](=O)[O-] → CCc1[nH]c2c(Br)cccc2c1[N+](=O)[O-] + O | -31.6 | -29.7 |
| CCc1cc2cccc(Br)c2[nH]1 + C → CC + Cc1cc2cccc(Br)c2[nH]1 | 2.3 | 1.4 |
| CCc1cc2cccc(Br)c2[nH]1 + ClCl → CCc1cc2ccc(Cl)c(Br)c2[nH]1 + Cl | -27.6 | -27.1 |
| C#CCC(C)Br + ClCl → C#CCC(Br)CCl + Cl | -27.2 | -26.6 |
| C#CCC(C)Br + Cl → C#CCC(C)Cl + Br | 1.7 | 1.7 |
| C#CCC(C)Br → C#CC=CC + Br | 14.6 | 3.8 |
| C#CCC(C)Br + C → C#CCCBr + CC | 5.9 | 4.7 |
| C#CCC(C)Br + ClCl → C#CCC(C)(Cl)Br + Cl | -26.8 | -25.9 |
| C#CCC(C)Br + N → C#CCC(C)N + Br | 3.8 | 4.5 |
| C#CCC(C)Br + [H][H] → C=CCC(C)Br | -40.3 | -31.5 |
| C#CCC(C)Br + C → C#CCC + CCBr | 5.0 | 2.8 |